Calculated enthalpies of isomers (isolated molecules, 298.15 K)

C7H8F2O3 (±0.9 kJ/mol)

isomer	enthalpy above the lowest of these (kJ/mol)
O=C[C@H](/C=C/CC(=O)O)C(F)F	0
O=C[C@H](/C=C\CC(=O)O)C(F)F	1

C11H13N (±0.9 kJ/mol)

isomer	enthalpy above the lowest of these (kJ/mol)
C[C@@H]1[C@H]2[C@H](c3ccc(N)cc3)[C@@H]12	0
C[C@H]1[C@H]2[C@H](c3ccc(N)cc3)[C@@H]12	5

C19H29F3O2 (±1.4 kJ/mol)

isomer	enthalpy above the lowest of these (kJ/mol)
CC(=O)[C@H]1CC[C@H]1[C@@H](CC(F)(F)F)[C@@H]1CCCO[C@H]2CCCC[C@@H]12	0
CC(=O)[C@H]1CC[C@@H]1[C@H](CC(F)(F)F)[C@H]1CCCO[C@H]2CCCC[C@H]12	3
CC(=O)[C@H]1CC[C@H]1[C@H](CC(F)(F)F)[C@@H]1CCCO[C@H]2CCCC[C@@H]12	10

C13H13NO (±3 kJ/mol)

isomer	enthalpy above the lowest of these (kJ/mol)
CC(=O)c1ccc(Cc2ccccc2)[nH]1	0
OCCc1ncccc1-c1ccccc1	24
C=CCc1ccc(Oc2ccccc2)[nH]1	140
c1ccc(Oc2ccc(C3CC3)[nH]2)cc1	166

C11H19N5O5 (±1.3 kJ/mol)

isomer	enthalpy above the lowest of these (kJ/mol)
CC(C)N(C(=O)Nc1nnco1)[C@H]1[C@H](CO)[C@H]1OCNO	0
CC(C)N(C(=O)Nc1nnco1)[C@H]1[C@H](CO)[C@@H]1OCNO	1
CC(C)N(C(=O)Nc1nnco1)[C@H]1[C@@H](CO)[C@@H]1OCNO	3
CC(C)N(C(=O)Nc1nnco1)[C@H]1[C@@H](CO)[C@H]1OCNO	30

C7H11BO2S2 (±0.9 kJ/mol)

isomer	enthalpy above the lowest of these (kJ/mol)
CSC#C[C@H]1SCC[C@H]1B(O)O	0
CSC#C[C@H]1SCC[C@@H]1B(O)O	12

C13H12F3N5O3 (±4 kJ/mol)

isomer	enthalpy above the lowest of these (kJ/mol)
C=CNC(=O)c1cnc(C(F)(F)F)nc1[C@H](C)c1nonc1OC	0
O/N=C(\NO)c1ncnc([C@H](COC(F)(F)F)c2ccccc2)n1	9

C8H11NO (±0.8 kJ/mol)

isomer	enthalpy above the lowest of these (kJ/mol)
CC(=O)[C@H]1CCC[C@@H]1C#N	0
CC(=O)[C@H]1CCC[C@H]1C#N	9